Conformers, calculated (isolated molecules, atoms numbered as in the SMILES, hydrogens last, from a machine-learned potential, ±0.4 kJ/mol):

**CC(=O)[C@@H]1CCN(C#N)C(=O)C1**

conformer: shape, energy above the lowest (kJ/mol)
1: C1-C2-C4-C5 -166°, 0.0
2: C1-C2-C4-C5 -84°, 0.2
3: C1-C2-C4-C5 -156°, 5.7
4: C1-C2-C4-C5 41°, 6.6
5: C1-C2-C4-C5 79°, 11.9

**CC(=O)[C@@H]1CCN(Cc2ccccc2)C(=O)C1**

1: C1-C2-C4-C5 -178°; C6-N7-C8-C9 71°; N7-C8-C9-C10 -105°, 0.0
2: C1-C2-C4-C5 -177°; C6-N7-C8-C9 -76°; N7-C8-C9-C10 117°, 0.5
3: C1-C2-C4-C5 164°; C6-N7-C8-C9 76°; N7-C8-C9-C10 65°, 0.5
4: C1-C2-C4-C5 -63°; C6-N7-C8-C9 68°; N7-C8-C9-C10 -111°, 2.7
5: C1-C2-C4-C5 -61°; C6-N7-C8-C9 69°; N7-C8-C9-C10 -110°, 2.7